Distorted molecules, calculated positions (bohr) and forces (hartree/bohr, ±0.00018). Atoms in the order of the SMILES, hydrogens last

OCC/C=C/C=C\C=C/Cl:

Energy above the relaxed shape: 0.1453 hartree

21
positions, forces
O 2.542 -2.749 5.077 -0.0651 -0.0147 -0.0302
C 0.292 -4.837 4.561 -0.0197 0.1447 0.0198
C -0.724 -4.453 1.939 -0.0698 0.0043 0.0114
C -1.845 -1.767 1.090 -0.0858 -0.1915 0.1731
C -0.570 -0.349 -0.180 0.0585 0.1359 -0.1193
C -1.698 2.079 -0.660 0.0367 0.1088 -0.0477
C -0.519 4.190 -2.214 -0.1416 -0.0822 0.1073
C 1.483 3.779 -3.529 0.1743 -0.0309 -0.0930
C 2.737 5.496 -5.099 -0.0767 0.0042 0.0368
Cl 1.076 8.383 -5.641 0.0199 -0.0123 -0.0023
H 1.753 -1.201 4.245 0.0198 -0.0364 0.0208
H 0.900 -6.513 5.137 0.0404 -0.0730 0.0076
H -1.222 -4.401 6.021 0.0161 0.0033 -0.0171
H -2.244 -5.918 1.682 0.0076 0.0130 0.0039
H 0.568 -4.949 0.643 0.0543 -0.0162 -0.0471
H -3.642 -1.504 2.210 0.0210 0.0152 -0.0213
H 0.962 -0.909 -1.411 0.0083 -0.0015 0.0117
H -3.363 2.874 0.307 0.0055 -0.0217 -0.0010
H -1.775 5.709 -2.596 -0.0011 0.0165 0.0043
H 2.719 1.907 -3.459 -0.0334 0.0378 0.0046
H 4.130 5.015 -6.369 0.0308 -0.0031 -0.0224

C=C(C)/C=C/C=C\Cl:

Energy above the relaxed shape: 0.0089 hartree

17
positions, forces
C 3.099 -2.633 3.457 -0.0272 0.0020 -0.0006
C 1.143 -1.350 2.387 0.0104 0.0088 0.0153
C -1.009 -0.288 3.967 -0.0097 -0.0443 -0.0223
C 1.222 -0.738 -0.280 0.0005 0.0068 -0.0155
C -0.510 0.654 -1.598 -0.0054 -0.0101 0.0462
C -0.309 1.137 -4.196 -0.0293 0.0326 -0.0414
C -1.983 2.525 -5.634 0.0096 -0.0177 0.0490
Cl -4.695 3.869 -4.326 0.0066 -0.0033 -0.0046
H 3.012 -3.147 5.450 0.0044 0.0029 -0.0057
H 4.558 -3.396 2.281 0.0077 -0.0015 -0.0013
H -2.811 -1.108 3.195 0.0130 0.0130 0.0081
H -1.063 1.697 3.912 -0.0027 0.0260 -0.0035
H -0.858 -0.896 5.890 0.0025 -0.0033 0.0109
H 2.896 -1.366 -1.311 -0.0040 -0.0025 0.0022
H -2.138 1.417 -0.530 0.0093 -0.0050 -0.0118
H 1.286 0.480 -5.236 0.0110 -0.0071 -0.0035
H -1.761 2.920 -7.562 0.0034 0.0028 -0.0215

CC(C)C=O:

Energy above the relaxed shape: 0.3227 hartree

13
positions, forces
C 0.481 0.930 2.306 0.0387 0.1506 0.0169
C 0.357 -0.787 0.463 -0.1434 0.0576 -0.2270
C 0.658 0.825 -2.554 0.2714 -0.5283 0.1543
C -2.662 -1.311 0.000 0.2531 -0.0728 0.3061
O -3.844 -1.243 -1.605 -0.2109 0.0388 -0.3074
H 0.112 -0.125 3.752 -0.0343 -0.0421 0.1127
H -0.696 2.851 2.110 0.0279 -0.0488 0.0064
H 2.497 1.212 2.453 0.0083 0.0263 0.0119
H 1.458 -2.295 0.472 0.0456 -0.0692 -0.0002
H 0.967 -0.567 -4.156 -0.0263 0.0151 0.0192
H 0.263 2.209 -2.971 -0.1409 0.4541 -0.1180
H 3.301 0.740 -2.291 -0.0684 0.0209 -0.0077
H -3.211 -2.338 1.687 -0.0207 -0.0021 0.0326

C=C[C@H](C#N)C[C@@H](C=C)[C@H]1CO1:

Energy above the relaxed shape: 0.0562 hartree

25
positions, forces
C 2.121 -1.364 -7.148 -0.0599 -0.0406 0.0564
C 0.531 -1.976 -5.187 0.0738 0.1202 -0.0211
C 0.001 -0.156 -2.973 -0.0170 0.0191 -0.0141
C 1.036 2.436 -3.309 -0.0026 -0.0263 -0.0170
N 1.937 4.322 -3.912 0.0045 0.0145 0.0027
C 0.957 -1.151 -0.456 -0.0302 -0.0309 0.0128
C 0.082 0.433 1.887 0.0773 0.0354 -0.0282
C -2.611 0.713 2.102 -0.0342 0.0197 -0.0090
C -3.793 2.942 1.710 -0.0788 -0.1046 0.0216
C 1.321 -0.709 4.205 0.0215 0.0153 -0.0250
C 0.170 -0.491 6.674 0.0030 -0.0351 -0.0584
O 0.136 -2.903 5.090 0.0007 0.0150 0.0235
H 2.416 -2.754 -8.506 0.0096 -0.0175 -0.0243
H 2.796 0.432 -7.318 0.0211 0.0438 -0.0066
H -0.139 -3.668 -4.908 -0.0379 -0.0919 0.0100
H -2.100 0.194 -2.999 0.0170 -0.0087 0.0099
H -0.019 -2.993 -0.187 0.0105 0.0032 -0.0028
H 3.006 -1.550 -0.573 -0.0097 0.0084 0.0055
H 1.030 2.403 1.417 -0.0189 -0.0312 0.0199
H -3.638 -1.019 2.474 -0.0048 0.0022 0.0016
H -2.947 4.504 1.254 0.0546 0.0868 -0.0231
H -5.921 3.031 1.672 0.0260 -0.0027 0.0050
H 3.444 -0.729 4.036 -0.0219 -0.0044 0.0053
H 1.385 -0.605 8.142 0.0293 -0.0048 0.0495
H -1.579 0.356 6.820 -0.0330 0.0149 0.0062

C=CC(O)(O)CC(C)(C)C:

Energy above the relaxed shape: 0.2142 hartree

26
positions, forces
C -0.705 2.904 4.902 0.0472 0.0090 0.0409
C 0.029 3.302 2.540 -0.0013 -0.0273 -0.0533
C -1.643 2.410 0.182 -0.0152 0.0121 0.0594
O -4.047 1.268 1.241 0.2829 0.0780 0.3271
O -2.547 4.591 -0.920 0.0709 -0.0969 -0.1384
C -0.193 0.820 -1.985 -0.0544 0.0554 0.0451
C 0.751 -1.754 -1.193 0.1470 0.0892 -0.0634
C 1.650 -2.876 -3.681 0.0400 0.0693 -0.0380
C 3.371 -1.364 0.401 -0.0741 -0.0178 0.0561
C -0.856 -3.457 -0.258 -0.1531 -0.1096 0.1207
H 0.851 3.466 6.434 -0.0446 -0.0127 -0.0290
H -2.420 1.857 5.435 0.0108 0.0116 -0.0044
H 1.950 4.014 1.858 -0.0311 -0.0049 0.0189
H -4.851 0.994 0.082 -0.2394 -0.0806 -0.3402
H -3.178 5.740 0.019 -0.0562 0.0986 0.1048
H 1.346 2.238 -2.465 -0.0196 -0.0249 -0.0072
H -1.921 0.850 -3.258 0.0324 -0.0086 -0.0058
H 2.983 -1.438 -4.914 -0.0190 -0.0389 0.0376
H 0.063 -2.729 -4.831 -0.0324 -0.0146 -0.0260
H 2.347 -4.731 -3.548 0.0129 -0.0215 -0.0001
H 4.491 -0.036 -0.717 0.0066 -0.0065 0.0147
H 4.021 -3.346 0.697 0.0108 0.0190 -0.0093
H 2.694 -0.773 2.633 0.0276 -0.0055 -0.0670
H -0.070 -5.493 0.206 -0.0105 0.0422 -0.0141
H -2.732 -3.761 -1.416 0.0383 0.0046 0.0148
H -1.772 -2.754 1.745 0.0233 -0.0186 -0.0440

CC(=O)CCC(=O)/N=C\Cl:

Energy above the relaxed shape: 0.0392 hartree

18
positions, forces
C 4.525 -2.825 -0.563 0.0353 0.0912 -0.0084
C 1.871 -1.879 -1.098 0.1091 0.0608 -0.0135
O 0.270 -3.302 -1.269 -0.1180 -0.0939 -0.0028
C 1.468 0.844 -1.866 0.0109 -0.0050 -0.0352
C -1.119 1.710 -1.309 -0.0242 -0.0110 0.0504
C -1.473 1.869 1.680 0.0234 -0.0108 -0.0483
O 0.246 1.377 3.126 -0.0317 0.0108 -0.0046
N -3.931 2.753 2.210 0.0596 0.0308 0.0143
C -5.534 1.326 3.027 -0.0103 -0.0518 -0.0116
Cl -5.498 -1.976 2.859 0.0072 -0.0018 0.0062
H 5.168 -1.810 1.170 -0.0038 -0.0129 -0.0055
H 5.942 -1.955 -2.024 -0.0275 -0.0195 0.0200
H 4.750 -4.759 -0.420 -0.0021 -0.0372 0.0021
H 2.898 1.996 -1.068 0.0120 0.0151 0.0087
H 1.696 0.949 -3.989 0.0036 -0.0056 0.0205
H -2.566 0.342 -1.981 0.0088 0.0100 0.0019
H -1.556 3.573 -1.950 -0.0024 0.0109 -0.0110
H -7.305 1.894 3.494 -0.0498 0.0198 0.0169